# Calculated conformers (gas phase, atoms numbered as in the SMILES, hydrogens last, ±0.1 kcal/mol)

## N#CN1C[C@@H](/C=C/c2ccccc2)C[C@@]1(O)B(O)O

conformer: shape | ΔE (kcal/mol)
- 1: C4-C5-C6-C7 -122°; C6-C7-C8-C9 169°; C14-C15-O16-H32 178°; C14-C15-B17-O18 -20°; C15-B17-O18-H33 -178° | 0.00
- 2: C4-C5-C6-C7 -124°; C6-C7-C8-C9 -13°; C14-C15-O16-H32 -166°; C14-C15-B17-O18 -85°; C15-B17-O18-H33 -7°; hydrogen bond O18-H···O16 2.26 Å | 1.89
- 3: C4-C5-C6-C7 -122°; C6-C7-C8-C9 -168°; C14-C15-O16-H32 162°; C14-C15-B17-O18 -143°; C15-B17-O18-H33 -175°; hydrogen bond O16-H···O18 2.24 Å | 2.76
- 4: C4-C5-C6-C7 -122°; C6-C7-C8-C9 -11°; C14-C15-O16-H32 -58°; C14-C15-B17-O18 79°; C15-B17-O18-H33 15°; hydrogen bond O19-H···O16 2.18 Å | 2.78
- 5: C4-C5-C6-C7 -120°; C6-C7-C8-C9 16°; C14-C15-O16-H32 162°; C14-C15-B17-O18 39°; C15-B17-O18-H33 174°; hydrogen bond O16-H···O19 2.25 Å | 2.94

## N#CN1C[C@@H](/C=C/c2ccccc2)C[C@]1(O)B(O)O

- 1: C4-C5-C6-C7 -120°; C6-C7-C8-C9 170°; C14-C15-O16-H32 -175°; C14-C15-B17-O18 -168°; C15-B17-O18-H33 10° | 0.00
- 2: C4-C5-C6-C7 -10°; C6-C7-C8-C9 -166°; C14-C15-O16-H32 61°; C14-C15-B17-O18 128°; C15-B17-O18-H33 2°; hydrogen bond O18-H···O16 2.15 Å | 0.33
- 3: C4-C5-C6-C7 -121°; C6-C7-C8-C9 9°; C14-C15-O16-H32 176°; C14-C15-B17-O18 90°; C15-B17-O18-H33 4° | 0.55
- 4: C4-C5-C6-C7 -120°; C6-C7-C8-C9 -173°; C14-C15-O16-H32 -165°; C14-C15-B17-O18 149°; C15-B17-O18-H33 176°; hydrogen bond O16-H···O18 2.27 Å | 2.70
- 5: C4-C5-C6-C7 -124°; C6-C7-C8-C9 -3°; C14-C15-O16-H32 -156°; C14-C15-B17-O18 139°; C15-B17-O18-H33 174°; hydrogen bond O16-H···O18 2.19 Å | 2.87

## N#CN1C[C@@H](/C=C\c2ccccc2)C[C@@]1(O)B(O)O

- 1: C4-C5-C6-C7 -134°; C6-C7-C8-C9 139°; C14-C15-O16-H32 -70°; C14-C15-B17-O18 51°; C15-B17-O18-H33 177°; hydrogen bond O19-H···O16 2.16 Å | 0.00
- 2: C4-C5-C6-C7 -115°; C6-C7-C8-C9 45°; C14-C15-O16-H32 179°; C14-C15-B17-O18 -20°; C15-B17-O18-H33 -177° | 1.24
- 3: C4-C5-C6-C7 -44°; C6-C7-C8-C9 140°; C14-C15-O16-H32 140°; C14-C15-B17-O18 72°; C15-B17-O18-H33 8°; hydrogen bond O16-H···O19 2.28 Å | 2.30
- 4: C4-C5-C6-C7 -114°; C6-C7-C8-C9 -138°; C14-C15-O16-H32 50°; C14-C15-B17-O18 -144°; C15-B17-O18-H33 -3° | 3.15
- 5: C4-C5-C6-C7 -46°; C6-C7-C8-C9 138°; C14-C15-O16-H32 -170°; C14-C15-B17-O18 83°; C15-B17-O18-H33 7° | 3.36

## N#CN1C[C@@H](/C=N/O)c2c1ccc1[nH]ccc21

- 1: C4-C5-C6-N7 -123°; C6-N7-O8-H22 -179° | 0.00
- 2: C4-C5-C6-N7 -127°; C6-N7-O8-H22 -180° | 0.22
- 3: C4-C5-C6-N7 -8°; C6-N7-O8-H22 -178° | 0.86